Computed positions (bohr) and forces (hartree/bohr, ±0.00018), a distorted molecule. Atoms in the order of the SMILES, hydrogens last

COC(=O)[C@@](O)(CCCl)OC

Energy above the relaxed shape: 0.0560 hartree

Positions:
C1 1.971 0.557 4.899
O2 0.449 -0.154 2.967
C3 1.054 0.843 0.670
O4 2.962 2.213 0.170
C5 -0.791 0.141 -1.530
O6 0.224 0.973 -3.808
C7 -1.159 -2.773 -1.491
C8 1.284 -4.256 -2.008
Cl9 0.827 -7.454 -1.994
O10 -3.056 1.176 -0.869
C11 -3.303 3.820 -0.782
H12 1.225 -0.198 6.593
H13 2.056 2.858 5.106
H14 4.088 -0.004 4.536
H15 1.690 2.180 -3.216
H16 -2.032 -3.394 0.174
H17 -2.476 -3.072 -3.075
H18 2.638 -3.833 -0.444
H19 2.154 -3.666 -3.900
H20 -5.101 4.345 -0.598
H21 -2.396 4.615 -2.664
H22 -2.014 4.670 0.731

Forces:
C1 0.0792 0.0729 0.0181
O2 -0.0179 0.0059 -0.0681
C3 0.0558 0.0287 -0.0191
O4 -0.0600 -0.0425 0.0304
C5 0.0266 -0.0212 0.0307
O6 0.0380 0.0332 0.0281
C7 0.0069 0.0142 -0.0527
C8 0.0216 0.0522 -0.0060
Cl9 -0.0074 -0.0300 -0.0013
O10 -0.0423 -0.0041 0.0006
C11 0.1342 0.0104 -0.0379
H12 -0.0036 -0.0098 0.0148
H13 -0.0040 -0.0563 -0.0050
H14 -0.0416 0.0066 0.0097
H15 -0.0395 -0.0345 -0.0191
H16 -0.0109 -0.0044 0.0256
H17 0.0022 -0.0041 0.0056
H18 -0.0060 -0.0027 -0.0156
H19 -0.0128 -0.0082 0.0301
H20 -0.0712 0.0149 0.0087
H21 -0.0256 -0.0106 0.0344
H22 -0.0215 -0.0106 -0.0120